Conformers of C=C(C)/C=C/C(=C)CC(=O)O, computed (isolated molecules, atoms numbered as in the SMILES, hydrogens last, machine-learned potential, ±0.1 kcal/mol)

| conformer | shape | relative energy (kcal/mol) |
| --- | --- | --- |
| 1 | C1-C2-C4-C5 -179°; C4-C5-C6-C7 179°; C5-C6-C8-C9 -67°; C6-C8-C9-O10 123°; C8-C9-O11-H23 -180° | 0.00 |
| 2 | C1-C2-C4-C5 -180°; C4-C5-C6-C7 -178°; C5-C6-C8-C9 69°; C6-C8-C9-O10 35°; C8-C9-O11-H23 -177° | 0.42 |
| 3 | C1-C2-C4-C5 -179°; C4-C5-C6-C7 -178°; C5-C6-C8-C9 175°; C6-C8-C9-O10 90°; C8-C9-O11-H23 179° | 1.08 |
| 4 | C1-C2-C4-C5 179°; C4-C5-C6-C7 176°; C5-C6-C8-C9 71°; C6-C8-C9-O10 -143°; C8-C9-O11-H23 -7° | 2.33 |
| 5 | C1-C2-C4-C5 180°; C4-C5-C6-C7 31°; C5-C6-C8-C9 59°; C6-C8-C9-O10 -96°; C8-C9-O11-H23 -177° | 2.86 |